# Calculated enthalpies of homolysis (gas phase, 298.15 K, ±0.5 kcal/mol)

## NCC1CC(C2CC2)CO1

bond,radicals formed,enthalpy of homolysis (kcal/mol)
C-N,[NH2] + [CH2]C1CC(C2CC2)CO1,87.8
C-C,[CH2]N + [CH]1CC(C2CC2)CO1,79.7
C-C,NCC1C[CH]CO1 + [CH]1CC1,97.2
N-H,[NH]CC1CC(C2CC2)CO1 + [H],100.9
C-H,N[CH]C1CC(C2CC2)CO1 + [H],92.4
C-H,NC[C]1CC(C2CC2)CO1 + [H],93.8
C-H,NCC1[CH]C(C2CC2)CO1 + [H],99.2
C-H,NCC1C[C](C2CC2)CO1 + [H],95.5
C-H,NCC1CC([C]2CC2)CO1 + [H],106.5
C-H,NCC1CC(C2[CH]C2)CO1 + [H],108.9
C-H,NCC1CC(C2CC2)[CH]O1 + [H],94.0

## NCC1CC(C=O)CO1

bond,radicals formed,enthalpy of homolysis (kcal/mol)
C-N,[NH2] + [CH2]C1CC(C=O)CO1,88.9
C-C,[CH2]N + O=CC1C[CH]OC1,81.3
C-C,NCC1C[CH]CO1 + [CH]=O,82.5
N-H,[NH]CC1CC(C=O)CO1 + [H],102.2
C-H,N[CH]C1CC(C=O)CO1 + [H],93.0
C-H,NC[C]1CC(C=O)CO1 + [H],94.7
C-H,NCC1[CH]C(C=O)CO1 + [H],99.1
C-H,NCC1C[C](C=O)CO1 + [H],88.9
C-H,NCC1CC([C]=O)CO1 + [H],90.4
C-H,NCC1CC(C=O)[CH]O1 + [H],93.9